## Calculated bond lengths and angles (gas phase, atoms numbered as in the SMILES, hydrogens last)

### CC(=O)N[C@H](c1ccccc1)S(C)(=O)=O

bond: length (Å)
- C1-C2: 1.506
- C2=O3: 1.218
- C2-N4: 1.365
- N4-C5: 1.436
- C5-C6: 1.503
- C6:C7: 1.392
- C7:C8: 1.390
- C8:C9: 1.390
- C9:C10: 1.391
- C10:C11: 1.389
- C5-S12: 1.820
- S12-C13: 1.766
- S12=O14: 1.433
- S12=O15: 1.437
- C11:C6: 1.395

angle: value (degrees)
- C1-C2-O3: 122.7
- C1-C2-N4: 115.3
- O3-C2-N4: 122.0
- C2-N4-C5: 121.8
- N4-C5-C6: 113.4
- N4-C5-S12: 110.1
- C6-C5-S12: 108.8
- C5-C6-C7: 119.4
- C5-C6-C11: 121.0
- C7-C6-C11: 119.6
- C6-C7-C8: 120.3
- C7-C8-C9: 120.0
- C8-C9-C10: 119.9
- C9-C10-C11: 120.2

### CC(=O)N[C@H](c1ccccc1)[N+](=O)[O-]

bond: length (Å)
- C1-C2: 1.503
- C2=O3: 1.212
- C2-N4: 1.379
- N4-C5: 1.413
- C5-C6: 1.502
- C6:C7: 1.394
- C7:C8: 1.389
- C8:C9: 1.391
- C9:C10: 1.390
- C10:C11: 1.390
- C5-N12: 1.543
- N12=O13: 1.219
- N12-O14: 1.215
- C11:C6: 1.391

angle: value (degrees)
- C1-C2-O3: 124.2
- C1-C2-N4: 114.9
- O3-C2-N4: 120.9
- C2-N4-C5: 119.2
- N4-C5-C6: 112.2
- N4-C5-N12: 110.6
- C6-C5-N12: 107.7
- C5-C6-C7: 120.3
- C5-C6-C11: 119.7
- C7-C6-C11: 119.9
- C6-C7-C8: 119.9
- C7-C8-C9: 120.1
- C8-C9-C10: 120.0
- C9-C10-C11: 120.0

### CC(=O)O[C@H](B(O)O)c1ccccc1

bond: length (Å)
- C1-C2: 1.496
- C2=O3: 1.209
- C2-O4: 1.337
- O4-C5: 1.447
- C5-B6: 1.607
- B6-O7: 1.360
- B6-O8: 1.363
- C5-C9: 1.506
- C9:C10: 1.397
- C10:C11: 1.389
- C11:C12: 1.391
- C12:C13: 1.389
- C13:C14: 1.392
- C14:C9: 1.392

angle: value (degrees)
- C1-C2-O3: 125.5
- C1-C2-O4: 111.8
- O3-C2-O4: 122.7
- C2-O4-C5: 114.6
- O4-C5-B6: 111.2
- O4-C5-C9: 111.7
- B6-C5-C9: 113.9
- C5-B6-O7: 123.4
- C5-B6-O8: 116.2
- O7-B6-O8: 119.3
- C5-C9-C10: 118.2
- C5-C9-C14: 123.1
- C10-C9-C14: 118.7
- C9-C10-C11: 120.9

### CC(=O)O[C@H](CCO)c1ccccc1

bond: length (Å)
- C1-C2: 1.498
- C2=O3: 1.209
- C2-O4: 1.338
- O4-C5: 1.451
- C5-C6: 1.520
- C6-C7: 1.521
- C7-O8: 1.412
- C5-C9: 1.503
- C9:C10: 1.392
- C10:C11: 1.391
- C11:C12: 1.389
- C12:C13: 1.392
- C13:C14: 1.389
- C14:C9: 1.394

angle: value (degrees)
- C1-C2-O3: 124.6
- C1-C2-O4: 111.0
- O3-C2-O4: 124.4
- C2-O4-C5: 117.6
- O4-C5-C6: 109.4
- O4-C5-C9: 107.5
- C6-C5-C9: 112.1
- C5-C6-C7: 113.9
- C6-C7-O8: 112.5
- C5-C9-C10: 119.6
- C5-C9-C14: 121.0
- C10-C9-C14: 119.3
- C9-C10-C11: 120.5
- C10-C11-C12: 120.0

### CC(=O)O[C@H](CN)c1ccccc1

bond: length (Å)
- C1-C2: 1.499
- C2=O3: 1.203
- C2-O4: 1.350
- O4-C5: 1.445
- C5-C6: 1.523
- C6-N7: 1.453
- C5-C8: 1.503
- C8:C9: 1.392
- C9:C10: 1.391
- C10:C11: 1.390
- C11:C12: 1.392
- C12:C13: 1.390
- C13:C8: 1.395

angle: value (degrees)
- C1-C2-O3: 125.4
- C1-C2-O4: 110.9
- O3-C2-O4: 123.6
- C2-O4-C5: 115.5
- O4-C5-C6: 105.7
- O4-C5-C8: 110.6
- C6-C5-C8: 112.8
- C5-C6-N7: 115.3
- C5-C8-C9: 120.3
- C5-C8-C13: 120.5
- C9-C8-C13: 119.3
- C8-C9-C10: 120.5
- C9-C10-C11: 120.0
- C10-C11-C12: 119.8

### CC(=O)O[C@H](O)c1ccccc1

bond: length (Å)
- C1-C2: 1.497
- C2=O3: 1.210
- C2-O4: 1.342
- O4-C5: 1.455
- C5-O6: 1.383
- C5-C7: 1.497
- C7:C8: 1.390
- C8:C9: 1.391
- C9:C10: 1.390
- C10:C11: 1.392
- C11:C12: 1.389
- C12:C7: 1.392

angle: value (degrees)
- C1-C2-O3: 125.1
- C1-C2-O4: 111.7
- O3-C2-O4: 123.2
- C2-O4-C5: 114.2
- O4-C5-O6: 110.6
- O4-C5-C7: 106.6
- O6-C5-C7: 110.4
- C5-C7-C8: 119.6
- C5-C7-C12: 120.4
- C8-C7-C12: 119.9
- C7-C8-C9: 120.2
- C8-C9-C10: 119.8
- C9-C10-C11: 120.0
- C10-C11-C12: 120.2